## Computed enthalpies of isomers of C7H10N2O2 (gas phase, 298.15 K, from a machine-learned potential, ±0.009 eV)

| isomer | ΔH relative to the lowest isomer listed (eV) |
| --- | --- |
| C/N=C(/CCC#N)CC(=O)O | 0.000 |
| C/N=C(\CCC#N)CC(=O)O | 0.041 |